# Computed isomers (gas phase, 298.15 K)

## C12H23N3OP2 (±0.3 kcal/mol)

{"isomer": "CP(C)C[P@](C)[C@H]1CCC[C@H]1NCc1nnco1", "enthalpy_above_the_lowest_of_these_kcal_per_mol": 0.0}
{"isomer": "CP(C)C[P@](C)[C@H]1CCC[C@@H]1NCc1nnco1", "enthalpy_above_the_lowest_of_these_kcal_per_mol": 0.1}
{"isomer": "CP(C)C[P@](C)[C@@H]1CCC[C@H]1NCc1nnco1", "enthalpy_above_the_lowest_of_these_kcal_per_mol": 1.0}
{"isomer": "CP(C)C[P@](C)[C@@H]1CCC[C@@H]1NCc1nnco1", "enthalpy_above_the_lowest_of_these_kcal_per_mol": 3.9}

## C13H22O (±0.6 kcal/mol)

{"isomer": "O=C(C1CCCCC1)C1CCCCC1", "enthalpy_above_the_lowest_of_these_kcal_per_mol": 0.0}
{"isomer": "CC(C)(C)[C@H]1CC[C@H](C2CCC2)C1=O", "enthalpy_above_the_lowest_of_these_kcal_per_mol": 18.0}

## C7H14FNOSi (±0.2 kcal/mol)

{"isomer": "C[Si](C)(C)[C@H]1C(=O)N[C@@H]1CF", "enthalpy_above_the_lowest_of_these_kcal_per_mol": 0.0}
{"isomer": "C[Si](C)(C)[C@H]1C(=O)N[C@H]1CF", "enthalpy_above_the_lowest_of_these_kcal_per_mol": 1.9}

## C13H16F3N5O (±0.3 kcal/mol)

{"isomer": "Cc1nnc(/N=N/[C@]23CCCC[C@H]2CC3)nc1OC(F)(F)F", "enthalpy_above_the_lowest_of_these_kcal_per_mol": 0.0}
{"isomer": "Cc1nnc(/N=N/[C@]23CCCC[C@@H]2CC3)nc1OC(F)(F)F", "enthalpy_above_the_lowest_of_these_kcal_per_mol": 8.9}

## C11H18O (±0.2 kcal/mol)

{"isomer": "CC(=O)C/C(=C\\C(C)C)C1CC1", "enthalpy_above_the_lowest_of_these_kcal_per_mol": 0.0}
{"isomer": "CC(=O)C/C(=C/C(C)C)C1CC1", "enthalpy_above_the_lowest_of_these_kcal_per_mol": 0.9}

## C11H8N6 (±0.3 kcal/mol)

{"isomer": "C(=N\\c1cc2ccccc2nn1)/c1c[nH]nn1", "enthalpy_above_the_lowest_of_these_kcal_per_mol": 0.0}
{"isomer": "C(=N/c1cc2ccccc2nn1)/c1c[nH]nn1", "enthalpy_above_the_lowest_of_these_kcal_per_mol": 3.5}